Reaction enthalpies from bond strengths (calculated, isolated molecules, 298.15 K, bond dissociation enthalpies in kJ/mol, machine-learned potential, ±2 kJ/mol):

CC(=O)OC1CCOC1=O + hydrogen peroxide, OO -> CC(=O)OC1CC(O)OC1=O + water, O
Broken: C-H in CC(=O)OC1CCOC1=O 409, O-O in hydrogen peroxide, OO 210
Formed: C-O in CC(=O)OC1CC(O)OC1=O 426, H-O in water, O 496
ΔH = 619 - 922 = -303 kJ/mol

CC(=O)OC1COC(=O)C1OC(F)(F)F + ammonia, N -> NC(F)(F)F + CC(=O)OC1COC(=O)C1O
Broken: C-O in CC(=O)OC1COC(=O)C1OC(F)(F)F 424, N-H in ammonia, N 449
Formed: C-N in NC(F)(F)F 436, O-H in CC(=O)OC1COC(=O)C1O 451
ΔH = 873 - 887 = -14 kJ/mol

CC(C)(C)C1CCOC1=O + bromine, BrBr -> CC(C)(Br)C1CCOC1=O + bromomethane, CBr
Broken: C-C in CC(C)(C)C1CCOC1=O 363, Br-Br in bromine, BrBr 192
Formed: C-Br in CC(C)(Br)C1CCOC1=O 293, C-Br in bromomethane, CBr 294
ΔH = 555 - 587 = -32 kJ/mol

CC(C)C1C(=O)OCC1F + hydrogen bromide, Br -> bromomethane, CBr + CCC1C(=O)OCC1F
Broken: C-C in CC(C)C1C(=O)OCC1F 369, Br-H in hydrogen bromide, Br 365
Formed: C-Br in bromomethane, CBr 294, C-H in CCC1C(=O)OCC1F 415
ΔH = 734 - 709 = 25 kJ/mol